**Enthalpies of homolysis (computed, isolated molecules, 298.15 K, ±0.6 kcal/mol)**

CC(=O)OC1CCN(C=O)C(=O)C1

bond,radicals formed,enthalpy of homolysis (kcal/mol)
C-C,[CH3] + O=[C]OC1CCN(C=O)C(=O)C1,95.1
C-O,C[C]=O + [O]C1CCN(C=O)C(=O)C1,102.0
C-O,CC([O])=O + O=CN1CC[CH]CC1=O,88.8
C-N,CC(=O)OC1CC[N]C(=O)C1 + [CH]=O,99.5
C-H,[CH2]C(=O)OC1CCN(C=O)C(=O)C1 + [H],98.5
C-H,CC(=O)O[C]1CCN(C=O)C(=O)C1 + [H],99.4
C-H,CC(=O)OC1[CH]CN(C=O)C(=O)C1 + [H],100.6
C-H,CC(=O)OC1C[CH]N(C=O)C(=O)C1 + [H],93.7
C-H,CC(=O)OC1CCN([C]=O)C(=O)C1 + [H],97.2
C-H,CC(=O)OC1[CH]C(=O)N(C=O)CC1 + [H],94.4

CC(=O)OC1CCN(CN)C(=O)C1

bond,radicals formed,enthalpy of homolysis (kcal/mol)
C-C,[CH3] + NCN1CCC(O[C]=O)CC1=O,94.6
C-O,C[C]=O + NCN1CCC([O])CC1=O,101.5
C-O,CC([O])=O + NCN1CC[CH]CC1=O,89.9
C-N,CC(=O)OC1CC[N]C(=O)C1 + [CH2]N,89.5
C-N,[CH2]N1CCC(OC(C)=O)CC1=O + [NH2],82.4
C-H,[CH2]C(=O)OC1CCN(CN)C(=O)C1 + [H],98.5
C-H,CC(=O)O[C]1CCN(CN)C(=O)C1 + [H],99.4
C-H,CC(=O)OC1[CH]CN(CN)C(=O)C1 + [H],100.3
C-H,CC(=O)OC1C[CH]N(CN)C(=O)C1 + [H],90.7
C-H,CC(=O)OC1CCN([CH]N)C(=O)C1 + [H],91.6
N-H,CC(=O)OC1CCN(C[NH])C(=O)C1 + [H],101.3
C-H,CC(=O)OC1[CH]C(=O)N(CN)CC1 + [H],95.3